## Reaction thermochemistry (calculated, isolated molecules, 298.15 K, ±0.03 eV)

| reaction | heat of reaction (eV) |
| --- | --- |
| N#CCCCS + C (methane) → CC#N (acetonitrile) + CCCS | 0.100 |
| NCCSCCN + C (methane) → CCSCCN + CN (methylamine) | 0.198 |
| C=CC1CCN(CO)C1 + Cl (hydrogen chloride) → CC(Cl)C1CCN(CO)C1 | -0.784 |
| CC(=C=O)Cc1ccccc1 + ClCl (chlorine) → CC(=C=O)Cc1ccc(Cl)cc1 + Cl (hydrogen chloride) | -1.274 |
| CN(CO)N=O + ClCl (chlorine) → CN(N=O)C(O)Cl + Cl (hydrogen chloride) | -1.319 |
| c1cc2nscc2nn1 + O[N+](=O)[O-] (nitric acid) → O=[N+]([O-])c1cnnc2csnc12 + O (water) | -0.914 |
| c1ncc(C2CO2)o1 + ClCl (chlorine) → Clc1ncoc1C1CO1 + Cl (hydrogen chloride) | -1.176 |
| CCNc1nnc[nH]1 + C (methane) → CC (ethane) + CNc1nnc[nH]1 | 0.201 |